Isomers, computed (gas phase, 298.15 K):

C9H18N2O (±0.9 kJ/mol):

isomer: relative enthalpy (kJ/mol)
- ON[C@@H]1CC[C@@H]2CC[C@@H]2CNC1: 7
- ON[C@@H]1CC[C@H]2CC[C@H]2CNC1: 6
- ON[C@@H]1CC[C@@H]2CC[C@H]2CNC1: 3
- ON[C@@H]1CC[C@H]2CC[C@@H]2CNC1: 0

C11H16OSi (±1 kJ/mol):

- C#CC/C(=C/C=C)C(=O)[Si](C)(C)C: 13
- C#CC/C(=C\C=C)C(=O)[Si](C)(C)C: 0

C11H13N5Si (±3 kJ/mol):

- C[Si](C)(C)c1cc(C#Cn2cnnn2)ccn1: 6
- C[Si](C)(C)c1ncccc1C#Cn1ncnn1: 0